**Reaction enthalpies from bond strengths (computed, isolated molecules, 298.15 K, bond dissociation enthalpies in kcal/mol, machine-learned potential, ±0.5 kcal/mol)**

OC(CBr)CBr + water, O -> OCC(O)CBr + hydrogen bromide, Br: ΔH 6.7 kcal/mol
  broken: C-Br in OC(CBr)CBr 71.4, O-H in water, O 118.6
  formed: C-O in OCC(O)CBr 96.1, Br-H in hydrogen bromide, Br 87.2

OC(CCl)CC1CC1 + hydrogen, [H][H] -> water, O + ClCCCC1CC1: ΔH -17.3 kcal/mol
  broken: O-C in OC(CCl)CC1CC1 95.3, H-H in hydrogen, [H][H] 104.1
  formed: O-H in water, O 118.6, C-H in ClCCCC1CC1 98.1

OC(CF)CC(F)(F)F + water, O -> OC(F)(F)F + CC(O)CF: ΔH 1.3 kcal/mol
  broken: C-C in OC(CF)CC(F)(F)F 100.1, O-H in water, O 118.6
  formed: C-O in OC(F)(F)F 114.6, C-H in CC(O)CF 102.8